Calculated conformers (gas phase, atoms numbered as in the SMILES, hydrogens last, ±0.1 kcal/mol)

C#CC[C@H](N)CC(C)(C)C

conformer: shape, ΔE (kcal/mol)
1: C2-C3-C4-N5 -56°; C3-C4-N5-H15 51°; C3-C4-C6-C7 -173°; C4-C6-C7-C8 -78°, 0.00
2: C2-C3-C4-N5 60°; C3-C4-N5-H15 53°; C3-C4-C6-C7 -173°; C4-C6-C7-C8 43°, 0.37
3: C2-C3-C4-N5 -173°; C3-C4-N5-H15 67°; C3-C4-C6-C7 -150°; C4-C6-C7-C8 -173°, 0.52
4: C2-C3-C4-N5 -60°; C3-C4-N5-H15 51°; C3-C4-C6-C7 -100°; C4-C6-C7-C8 175°, 0.94
5: C2-C3-C4-N5 -170°; C3-C4-N5-H15 -66°; C3-C4-C6-C7 -163°; C4-C6-C7-C8 -70°, 0.95

C#CC[C@H](N)CC=C

1: C2-C3-C4-N5 -62°; C3-C4-N5-H13 -178°; C3-C4-C6-C7 -175°; C4-C6-C7-C8 -113°, 0.00
2: C2-C3-C4-N5 -175°; C3-C4-N5-H13 -172°; C3-C4-C6-C7 -174°; C4-C6-C7-C8 -113°, 0.34
3: C2-C3-C4-N5 63°; C3-C4-N5-H13 -58°; C3-C4-C6-C7 -174°; C4-C6-C7-C8 -112°, 0.54
4: C2-C3-C4-N5 60°; C3-C4-N5-H13 57°; C3-C4-C6-C7 -61°; C4-C6-C7-C8 116°, 0.72
5: C2-C3-C4-N5 -57°; C3-C4-N5-H13 -59°; C3-C4-C6-C7 -171°; C4-C6-C7-C8 122°, 1.16

C#CC[C@H](N)CS

1: C2-C3-C4-N5 -175°; C3-C4-N5-H12 67°; C3-C4-C6-S7 -178°; C4-C6-S7-H16 68°, 0.00
2: C2-C3-C4-N5 63°; C3-C4-N5-H12 -175°; C3-C4-C6-S7 -177°; C4-C6-S7-H16 66°, 0.06
3: C2-C3-C4-N5 -180°; C3-C4-N5-H12 -64°; C3-C4-C6-S7 63°; C4-C6-S7-H16 -79°, 0.08
4: C2-C3-C4-N5 -58°; C3-C4-N5-H12 -56°; C3-C4-C6-S7 67°; C4-C6-S7-H16 78°, 0.13
5: C2-C3-C4-N5 67°; C3-C4-N5-H12 -61°; C3-C4-C6-S7 -61°; C4-C6-S7-H16 79°, 0.20